Relaxed molecules, calculated positions (nm). Atoms in the order of the SMILES, hydrogens last

atom x y z
S1 -0.0895 -0.1523 -0.2918
C2 -0.0893 -0.0257 -0.1897
C3 -0.0244 -0.0204 -0.0618
C4 -0.0237 0.0870 0.0250
C5 0.0496 0.0615 0.1429
C6 0.1029 -0.0648 0.1433
S7 0.0650 -0.1530 0.0020
H8 -0.1418 0.0659 -0.2165
H9 -0.0743 0.1798 0.0028
H10 0.0627 0.1322 0.2232
H11 0.1629 -0.1103 0.2204

SMILES: S=Cc1cccs1

---

atom x y z
C1 0.0225 0.0851 -0.3049
C2 -0.0158 0.1133 -0.1942
C3 -0.0622 0.1446 -0.0607
C4 -0.2010 0.0873 -0.0193
O5 -0.3134 0.1006 -0.0584
N6 -0.1441 0.0166 0.0825
C7 -0.0067 0.0595 0.0582
C8 0.0887 -0.0523 0.0236
C9 0.1045 -0.1472 0.1389
O10 0.0411 -0.1434 0.2413
O11 0.1986 -0.2401 0.1147
H12 0.0551 0.0612 -0.4031
H13 -0.0571 0.2515 -0.0413
H14 -0.1830 -0.0373 0.1580
H15 0.0333 0.1208 0.1388
H16 0.1867 -0.0135 -0.0042
H17 0.0522 -0.1089 -0.0623
H18 0.2009 -0.2978 0.1922

SMILES: C#C[C@H]1C(=O)N[C@H]1CC(=O)O

---

atom x y z
N1 0.0705 0.1525 0.0209
C2 0.0399 0.0312 0.0009
C3 -0.0827 -0.0435 0.0483
S4 -0.2039 0.0574 0.1355
C5 0.1370 -0.0504 -0.0806
F6 0.1745 -0.1607 -0.0105
F7 0.0755 -0.0947 -0.1934
H8 -0.0023 0.1976 0.0767
H9 -0.0516 -0.1210 0.1184
H10 -0.1291 -0.0945 -0.0358
H11 -0.2529 0.1192 0.0274
H12 0.2252 0.0069 -0.1079

SMILES: N=C(CS)C(F)F